**Conformers of C#CCCOC(=N)CCCl (computed, gas phase, atoms numbered as in the SMILES, hydrogens last, ±0.1 kcal/mol)**

conformer: shape | energy above the lowest (kcal/mol)
1: C2-C3-C4-O5 -175°; C3-C4-O5-C6 -80°; C4-O5-C6-N7 -3°; O5-C6-C8-C9 -54°; C6-C8-C9-Cl10 -60° | 0.00
2: C2-C3-C4-O5 -54°; C3-C4-O5-C6 -76°; C4-O5-C6-N7 -4°; O5-C6-C8-C9 -65°; C6-C8-C9-Cl10 -180° | 0.37
3: C2-C3-C4-O5 64°; C3-C4-O5-C6 -174°; C4-O5-C6-N7 -3°; O5-C6-C8-C9 -62°; C6-C8-C9-Cl10 -179° | 0.65
4: C2-C3-C4-O5 -174°; C3-C4-O5-C6 -81°; C4-O5-C6-N7 1°; O5-C6-C8-C9 -62°; C6-C8-C9-Cl10 -179° | 0.76
5: C2-C3-C4-O5 -180°; C3-C4-O5-C6 179°; C4-O5-C6-N7 0°; O5-C6-C8-C9 63°; C6-C8-C9-Cl10 179° | 0.78